Calculated isomers (gas phase, 298.15 K):

C6H8F2O (±0.8 kJ/mol):

isomer	ΔH relative to the lowest isomer listed (kJ/mol)
C=C/C=C\[C@H](O)C(F)F	11
C=C/C=C/[C@H](O)C(F)F	0

C11H22BClO4 (±1.1 kJ/mol):

isomer	ΔH relative to the lowest isomer listed (kJ/mol)
CO[C@H]1C[C@H](C(C)C)CC[C@]1(Cl)B(O)OCO	25
CO[C@H]1C[C@H](C(C)C)CC[C@@]1(Cl)B(O)OCO	22
CO[C@H]1C[C@@H](C(C)C)CC[C@]1(Cl)B(O)OCO	14
CO[C@H]1C[C@@H](C(C)C)CC[C@@]1(Cl)B(O)OCO	0

C15H9NO2 (±3 kJ/mol):

isomer	ΔH relative to the lowest isomer listed (kJ/mol)
N#Cc1ccc(-c2ccc(-c3ccco3)o2)cc1	62
N#Cc1ccc(C(=O)C(=O)c2ccccc2)cc1	0

C20H32NO2P (±1.4 kJ/mol):

isomer	ΔH relative to the lowest isomer listed (kJ/mol)
CO[C@H]1CC[C@H]2C[C@@H](OC)[C@H](Cc3ccccn3)[C@]2(P(C)C)CC1	8
CO[C@H]1CC[C@H]2C[C@H](OC)[C@@H](Cc3ccccn3)[C@@]2(P(C)C)CC1	8
CO[C@H]1CC[C@H]2C[C@H](OC)[C@H](Cc3ccccn3)[C@]2(P(C)C)CC1	1
CO[C@H]1CC[C@H]2C[C@@H](OC)[C@H](Cc3ccccn3)[C@@]2(P(C)C)CC1	0

C19H24N2S (±4 kJ/mol):

isomer	ΔH relative to the lowest isomer listed (kJ/mol)
C(=N/c1cc2sccc2cn1)/[C@H]1CCCCC[C@@H]2CCC[C@@H]21	92
c1ccc2cc(NC[C@H]3CC[C@H]4CCC[C@H]4SC3)ncc2c1	19
c1ccc(CCCc2nccc(SC3CCCCC3)n2)cc1	0

C16H23N3O3S (±1.4 kJ/mol):

isomer	ΔH relative to the lowest isomer listed (kJ/mol)
O=[N+]([O-])[C@H]1CSCC[C@H]2CNCO[C@@]21CCCc1cccnc1	27
O=[N+]([O-])[C@H]1CSCC[C@@H]2CNCO[C@@]21CCCc1cccnc1	25
O=[N+]([O-])[C@H]1CSCC[C@H]2CNCO[C@]21CCCc1cccnc1	19
O=[N+]([O-])[C@H]1CSCC[C@@H]2CNCO[C@]21CCCc1cccnc1	0

C14H23N3S (±1.2 kJ/mol):

isomer	ΔH relative to the lowest isomer listed (kJ/mol)
c1n[nH]cc1CS[C@H]1CCC[C@H]2CCCN[C@H]2C1	5
c1n[nH]cc1CS[C@H]1CCC[C@@H]2CCCN[C@H]2C1	5
c1n[nH]cc1CS[C@H]1CCC[C@@H]2CCCN[C@@H]2C1	3
c1n[nH]cc1CS[C@H]1CCC[C@H]2CCCN[C@@H]2C1	0

C13H22N4O3S (±1.3 kJ/mol):

isomer	ΔH relative to the lowest isomer listed (kJ/mol)
N#CNN[C@]12CCC[C@@H](NS(=O)(=O)C3CCCCC3)[C@H]1O2	5
N#CNN[C@]12CCC[C@H](NS(=O)(=O)C3CCCCC3)[C@H]1O2	0